Tautomeric equilibria (calculated, gas phase, 298.15 K, ±1 to 2 kJ/mol)

tautomer A: tautomer B | ΔH (A to B) (kJ/mol) | ΔG (A to B) (kJ/mol) | B at equilibrium (%)
CC=C(N)S: CCC(N)=S | -56 | -55 | >99
CCC(=N)S: CCC(N)=S | -36 | -35 | >99
CC#CC(C=COC(F)(F)F)=CO: CC#CC(C=O)C=COC(F)(F)F | 17 | 14 | <1
N=C(O)COB(O)O: NC(=O)COB(O)O | -49 | -52 | >99
NC(O)=COB(O)O: NC(=O)COB(O)O | -101 | -103 | >99
CC(O)=NCCC(C)C(C)C: CC(=O)NCCC(C)C(C)C | -58 | -59 | >99
C=C(O)NCCC(C)C(C)C: CC(=O)NCCC(C)C(C)C | -106 | -109 | >99